Interaction energies, computed (isolated molecules, molecules kept rigid in the shapes that they have in contact, zero with the same shapes far apart, ±0.1 kcal/mol)

C=C(C)C(=C)C and fluoroform (FC(F)F), C···C

| distance (Å) | energy (kcal/mol) |
| --- | --- |
| 3.20 | -1.5 |
| 3.40 | -2.9 |
| 3.60 | -3.3 |
| 3.80 | -3.1 |
| 4.00 | -2.7 |
| 4.30 | -2.1 |
| 4.60 | -1.6 |
| 5.10 | -1.0 |
| 5.60 | -0.6 |
| 6.60 | -0.3 |
| 7.60 | -0.2 |
| 9.60 | -0.1 |

CC(=O)OCF and methanol (CO), O···H

| distance (Å) | energy (kcal/mol) |
| --- | --- |
| 1.54 | -2.0 |
| 1.74 | -5.7 |
| 1.94 | -6.5 |
| 2.14 | -6.0 |
| 2.34 | -5.2 |
| 2.64 | -3.9 |
| 2.94 | -2.9 |
| 3.44 | -1.7 |
| 3.94 | -1.1 |
| 4.94 | -0.5 |
| 5.94 | -0.3 |
| 7.94 | -0.1 |

ClCCBr and formaldehyde (C=O), Cl···C

| distance (Å) | energy (kcal/mol) |
| --- | --- |
| 3.21 | -1.7 |
| 3.41 | -3.5 |
| 3.61 | -3.9 |
| 3.81 | -3.6 |
| 4.01 | -3.2 |
| 4.31 | -2.5 |
| 4.61 | -1.8 |
| 5.11 | -1.1 |
| 5.61 | -0.7 |
| 6.61 | -0.3 |
| 7.61 | -0.1 |
| 9.61 | 0.0 |